**Calculated vibrations of C=Cc1cc2c(s1)N[C@@](NO)(N(CN)C(C)=O)C2, C11H16N4O2S (isolated molecules, harmonic)**

Harmonic vibrations (cm^-1): 25, 38, 41, 82, 108, 116, 124, 128, 152, 186, 200, 217, 242, 252, 284, 330, 340, 368, 392, 402, 408, 429, 461, 477, 498, 528, 549, 594, 599, 626, 631, 674, 676, 724, 765, 771, 840, 845, 875, 890, 891, 902, 932, 964, 1004, 1013, 1026, 1055, 1059, 1066, 1080, 1114, 1134, 1150, 1189, 1210, 1227, 1256, 1270, 1288, 1313, 1332, 1363, 1385, 1396, 1410, 1421, 1450, 1457, 1467, 1475, 1480, 1492, 1501, 1515, 1518, 1607, 1661, 1663, 1698, 3054, 3070, 3120, 3121, 3127, 3154, 3160, 3166, 3172, 3213, 3250, 3451, 3509, 3535, 3598, 3832
Zero-point energy: 172.8 kcal/mol
Entropy at 298.15 K (vibrations below 60 cm^-1 counted as 60): 569.1 J/(mol K)
Rotational constants (GHz): 0.815, 0.209, 0.203